Geometry, computed (gas phase, Å, at the energy minimum)

45
C16H28O
H -0.5508 1.2317 -1.1076
C 0.1819 -0.4483 -0.0151
C -0.9610 0.5176 -0.3818
H -1.1480 -2.0817 -3.6153
H 2.4305 1.7500 1.5239
H -2.4896 2.8755 1.1523
H 0.6718 -0.7891 -2.0877
C -2.2266 -0.0720 -1.0115
H 0.6282 -2.6305 2.6720
H 2.0409 -0.6245 2.8098
H -0.4083 -0.4961 2.0443
C 1.4174 1.5821 1.1518
C 1.5032 0.3544 0.2201
H -3.0099 -0.3856 -2.9930
H -2.6159 -0.8785 -0.3863
H 2.9092 -1.2927 -0.0325
H -2.4774 -2.6277 -2.6202
O -1.3615 1.2229 0.7911
C -0.6271 -2.4300 -1.5551
H 1.8192 0.7271 -0.7627
H -1.1759 -2.7101 -0.6562
C 0.9415 -2.1335 1.7521
H 1.1376 -2.9244 1.0224
C -0.4023 3.4176 1.0708
H -0.3675 3.3931 2.1627
H -0.1467 -3.3469 -1.9008
C -2.0654 -0.5184 -2.4637
H -2.9680 0.7285 -0.9661
C 0.9302 2.9078 0.5264
C 2.2148 -1.3316 1.9939
H 3.5092 0.0302 0.9294
C -1.5918 2.6058 0.5940
H -1.3546 0.1536 -2.9523
H 1.6814 3.6753 0.7177
H -0.5574 4.4601 0.7810
C -1.6077 -1.9673 -2.6311
C -0.1786 -1.2214 1.2637
H 3.0273 -1.9871 2.3122
H -1.7899 2.8058 -0.4647
H 0.8105 1.3523 2.0267
C 2.6203 -0.5732 0.7348
C 0.4537 -1.4012 -1.2054
H -1.0946 -1.7946 1.1141
H 1.3723 -1.9417 -0.9962
H 0.8749 2.8168 -0.5619
SMILES: C1CC[C@H]2OCCCC[C@H]3CCCC[C@]32CC1